Computed conformers (isolated molecules, atoms numbered as in the SMILES, hydrogens last, from a machine-learned potential, ±0.1 kcal/mol)

O=CC[C@@H](Cc1ccc(Cl)cc1)C1CC1:

{"conformer": "1", "shape": "O1-C2-C3-C4 5°; C2-C3-C4-C5 66°; C3-C4-C5-C6 58°; C4-C5-C6-C7 84°; C3-C4-C13-C14 156°", "energy_above_the_lowest_kcal_per_mol": 0.00}
{"conformer": "2", "shape": "O1-C2-C3-C4 -112°; C2-C3-C4-C5 65°; C3-C4-C5-C6 65°; C4-C5-C6-C7 89°; C3-C4-C13-C14 155°", "energy_above_the_lowest_kcal_per_mol": 0.29}
{"conformer": "3", "shape": "O1-C2-C3-C4 -13°; C2-C3-C4-C5 157°; C3-C4-C5-C6 -62°; C4-C5-C6-C7 113°; C3-C4-C13-C14 156°", "energy_above_the_lowest_kcal_per_mol": 0.69}
{"conformer": "4", "shape": "O1-C2-C3-C4 0°; C2-C3-C4-C5 -64°; C3-C4-C5-C6 -172°; C4-C5-C6-C7 79°; C3-C4-C13-C14 145°", "energy_above_the_lowest_kcal_per_mol": 1.08}
{"conformer": "5", "shape": "O1-C2-C3-C4 -15°; C2-C3-C4-C5 157°; C3-C4-C5-C6 61°; C4-C5-C6-C7 85°; C3-C4-C13-C14 89°", "energy_above_the_lowest_kcal_per_mol": 1.11}

O=CC[C@@H](Cc1ccc(Cl)cc1)[C@H]1CO1:

{"conformer": "1", "shape": "O1-C2-C3-C4 -7°; C2-C3-C4-C5 166°; C3-C4-C5-C6 62°; C4-C5-C6-C7 -95°; C3-C4-C13-C14 105°", "energy_above_the_lowest_kcal_per_mol": 0.00}
{"conformer": "2", "shape": "O1-C2-C3-C4 -113°; C2-C3-C4-C5 65°; C3-C4-C5-C6 65°; C4-C5-C6-C7 -91°; C3-C4-C13-C14 101°", "energy_above_the_lowest_kcal_per_mol": 0.32}
{"conformer": "3", "shape": "O1-C2-C3-C4 -3°; C2-C3-C4-C5 -61°; C3-C4-C5-C6 -54°; C4-C5-C6-C7 104°; C3-C4-C13-C14 88°", "energy_above_the_lowest_kcal_per_mol": 0.34}
{"conformer": "4", "shape": "O1-C2-C3-C4 -6°; C2-C3-C4-C5 166°; C3-C4-C5-C6 -57°; C4-C5-C6-C7 111°; C3-C4-C13-C14 -136°", "energy_above_the_lowest_kcal_per_mol": 0.80}
{"conformer": "5", "shape": "O1-C2-C3-C4 118°; C2-C3-C4-C5 172°; C3-C4-C5-C6 63°; C4-C5-C6-C7 86°; C3-C4-C13-C14 101°", "energy_above_the_lowest_kcal_per_mol": 1.10}

O=CC[C@@H](Cc1ccc(Cl)cc1)c1cccs1:

{"conformer": "1", "shape": "O1-C2-C3-C4 5°; C2-C3-C4-C5 72°; C3-C4-C5-C6 -172°; C4-C5-C6-C7 -92°; C3-C4-C13-C14 129°", "energy_above_the_lowest_kcal_per_mol": 0.00}
{"conformer": "2", "shape": "O1-C2-C3-C4 5°; C2-C3-C4-C5 67°; C3-C4-C5-C6 59°; C4-C5-C6-C7 -97°; C3-C4-C13-C14 -22°", "energy_above_the_lowest_kcal_per_mol": 0.45}
{"conformer": "3", "shape": "O1-C2-C3-C4 5°; C2-C3-C4-C5 72°; C3-C4-C5-C6 -173°; C4-C5-C6-C7 82°; C3-C4-C13-C14 -52°", "energy_above_the_lowest_kcal_per_mol": 0.67}
{"conformer": "4", "shape": "O1-C2-C3-C4 6°; C2-C3-C4-C5 66°; C3-C4-C5-C6 59°; C4-C5-C6-C7 83°; C3-C4-C13-C14 160°", "energy_above_the_lowest_kcal_per_mol": 0.98}
{"conformer": "5", "shape": "O1-C2-C3-C4 -14°; C2-C3-C4-C5 163°; C3-C4-C5-C6 -62°; C4-C5-C6-C7 -69°; C3-C4-C13-C14 104°", "energy_above_the_lowest_kcal_per_mol": 1.25}